Effects of one substituent (calculated, isolated molecules, 298.15 K, from a machine-learned potential, ±2 kJ/mol)

**Bond dissociation enthalpy**

substituent	molecule	product	bond dissociation enthalpy (kJ/mol)
ethyl	CCC(O)C(=O)OCOC(C)=O	CCC(O)C([O])=O + [CH2]OC(C)=O	386
trifluoromethyl	CC(=O)OCOC(=O)C(O)C(F)(F)F	[CH2]OC(C)=O + [O]C(=O)C(O)C(F)(F)F	392
carbamoyl	CC(=O)OCOC(=O)C(O)C(N)=O	[CH2]OC(C)=O + NC(=O)C(O)C([O])=O	386
vinyl	C=CC(O)C(=O)OCOC(C)=O	C=CC(O)C([O])=O + [CH2]OC(C)=O	386
methoxycarbonyl	COC(=O)C(O)C(=O)OCOC(C)=O	COC(=O)C(O)C([O])=O + [CH2]OC(C)=O	384
methylsulfonyl	CC(=O)OCOC(=O)C(O)S(C)(=O)=O	[CH2]OC(C)=O + CS(=O)(=O)C(O)C([O])=O	393
cyano	CC(=O)OCOC(=O)C(O)C#N	[CH2]OC(C)=O + N#CC(O)C([O])=O	397
nitro	CC(=O)OCOC(=O)C(O)[N+](=O)[O-]	[CH2]OC(C)=O + [O]C(=O)C(O)[N+](=O)[O-]	397

**Proton affinity**

substituent	molecule	product	proton affinity (kJ/mol)
carboxy	O=C(O)c1cccc(C(=O)OCC(F)(F)F)c1	O=C(O)c1cccc(C(=[OH+])OCC(F)(F)F)c1	807
mercapto	O=C(OCC(F)(F)F)c1cccc(S)c1	[OH+]=C(OCC(F)(F)F)c1cccc(S)c1	811
aminomethyl	NCc1cccc(C(=O)OCC(F)(F)F)c1	NCc1cccc(C(=[OH+])OCC(F)(F)F)c1	837
amino	Nc1cccc(C(=O)OCC(F)(F)F)c1	Nc1cccc(C(=[OH+])OCC(F)(F)F)c1	831
methylsulfonyl	CS(=O)(=O)c1cccc(C(=O)OCC(F)(F)F)c1	CS(=O)(=O)c1cccc(C(=[OH+])OCC(F)(F)F)c1	795
acetamido	CC(=O)Nc1cccc(C(=O)OCC(F)(F)F)c1	CC(=O)Nc1cccc(C(=[OH+])OCC(F)(F)F)c1	838
methyl	Cc1cccc(C(=O)OCC(F)(F)F)c1	Cc1cccc(C(=[OH+])OCC(F)(F)F)c1	823
acetoxy	CC(=O)Oc1cccc(C(=O)OCC(F)(F)F)c1	CC(=O)Oc1cccc(C(=[OH+])OCC(F)(F)F)c1	823

substituent	molecule	product	proton affinity (kJ/mol)
vinyl	C=CCC(=O)Nc1cccc(CN)c1	C=CCC(=[OH+])Nc1cccc(CN)c1	911
isopropyl	CC(C)CC(=O)Nc1cccc(CN)c1	CC(C)CC(=[OH+])Nc1cccc(CN)c1	924
trifluoromethyl	NCc1cccc(NC(=O)CC(F)(F)F)c1	NCc1cccc(NC(=[OH+])CC(F)(F)F)c1	883
acetyl	CC(=O)CC(=O)Nc1cccc(CN)c1	CC(=O)CC(=[OH+])Nc1cccc(CN)c1	929
methyl	CCC(=O)Nc1cccc(CN)c1	CCC(=[OH+])Nc1cccc(CN)c1	910
acetamido	CC(=O)NCC(=O)Nc1cccc(CN)c1	CC(=O)NCC(=[OH+])Nc1cccc(CN)c1	935
ethynyl	C#CCC(=O)Nc1cccc(CN)c1	C#CCC(=[OH+])Nc1cccc(CN)c1	900
methylsulfonyl	CS(=O)(=O)CC(=O)Nc1cccc(CN)c1	CS(=O)(=O)CC(=[OH+])Nc1cccc(CN)c1	893